## Bond lengths and angles of c1ccc(-c2ccccc2-c2ccccc2)cc1, calculated (isolated molecules, atoms numbered as in the SMILES, hydrogens last)

bond: length (Å)
C1:C2: 1.392
C2:C3: 1.389
C3:C4: 1.397
C4-C5: 1.484
C5:C6: 1.398
C6:C7: 1.388
C7:C8: 1.390
C8:C9: 1.388
C9:C10: 1.398
C10-C11: 1.484
C11:C12: 1.397
C12:C13: 1.389
C13:C14: 1.392
C14:C15: 1.390
C15:C16: 1.391
C4:C17: 1.396
C17:C18: 1.391
C18:C1: 1.390
C10:C5: 1.407
C16:C11: 1.396
C1-H19: 1.081
C2-H20: 1.081
C3-H21: 1.081
C6-H22: 1.082
C7-H23: 1.081
C8-H24: 1.081
C9-H25: 1.082
C12-H26: 1.082
C13-H27: 1.081
C14-H28: 1.081
C15-H29: 1.081
C16-H30: 1.082
C17-H31: 1.082
C18-H32: 1.081

angle: value (degrees)
C2-C1-C18: 119.6
C1-C2-C3: 120.3
C2-C3-C4: 120.6
C3-C4-C5: 121.1
C3-C4-C17: 118.7
C5-C4-C17: 120.2
C4-C5-C6: 118.3
C4-C5-C10: 122.7
C6-C5-C10: 118.9
C5-C6-C7: 121.5
C6-C7-C8: 119.6
C7-C8-C9: 119.6
C8-C9-C10: 121.5
C9-C10-C11: 118.3